**Reaction enthalpies from bond strengths, computed (isolated molecules, 298.15 K, bond dissociation enthalpies in kcal/mol, ±0.5 kcal/mol)**

NC(=O)C1CCC([N+](=O)[O-])C1 + O → NC(=O)O + O=[N+]([O-])C1CCCC1; broken C-C in NC(=O)C1CCC([N+](=O)[O-])C1 85.9, O-H in O 118.6; formed C-O in NC(=O)O 109.2, C-H in O=[N+]([O-])C1CCCC1 97.5; ΔH 204.5 - 206.7 = -2.2 kcal/mol